## Electron affinities of radicals (calculated, isolated molecules, 298.15 K, ±0.02 eV)

| radical | anion | electron affinity (eV) |
| --- | --- | --- |
| C#CN1CC([NH])CC1=O | C#CN1CC([NH-])CC1=O | 1.627 |
| C#CN1CC(N)[CH]C1=O | C#CN1CC(N)[CH-]C1=O | 2.119 |
| [O]CCCCCc1ccccc1 | [O-]CCCCCc1ccccc1 | 2.153 |
| [C]#CN1CC(N)CC1=O | [C-]#CN1CC(N)CC1=O | 2.826 |